Calculated torsional profiles (gas phase, the rest relaxed at each angle, atoms numbered as in the SMILES, hydrogens last, ±0.004 eV):

FC(F)C[C@@H](F)Br

F1-C2-C4-C5 angle (degrees)  torsional energy (eV)
-120                         0.197
-60                          0.110
0                            0.228
60                           0.137
120                          0.152
180                          0.000

C[C@@H](C#N)CO

C1-C2-C5-O6 angle (degrees)  torsional energy (eV)
-120                         0.276
-60                          0.038
0                            0.228
60                           0.000
120                          0.159
180                          0.040